**Geometry (calculated, isolated molecules, Å, at the energy minimum)**

30
C10H12F3N5
C 0.0343 -0.6078 0.2002
H 1.5869 -0.7674 1.5222
N 1.4516 -0.5769 0.5381
H -2.3721 -2.8868 -0.2426
H 2.3477 1.9900 2.6608
C -1.6080 -1.2275 -1.4756
N 0.7439 2.5781 -0.0884
H 3.1881 0.5411 0.4733
C -1.9479 -1.8928 -0.1205
H -0.5064 0.2397 0.6454
N 0.3141 3.5752 0.6229
C -1.6328 -2.2215 -2.6043
H -0.7702 -1.9588 1.7294
C 0.6388 4.4440 2.8877
C 2.1545 0.6017 0.1423
H -0.0045 -2.7384 0.3366
F -1.2513 -1.6678 -3.7625
C -0.6295 -1.9007 0.6505
H -2.3484 -0.4734 -1.7360
N 1.5986 1.8614 0.6650
N 0.4493 5.1945 3.7480
F -0.8154 -3.2628 -2.3796
H -2.6860 -1.2863 0.4018
C -0.2085 -0.6009 -1.3088
H 2.1260 0.7143 -0.9380
H 0.5494 -1.2316 -1.7773
H -0.1515 0.3922 -1.7475
C 0.8928 3.4973 1.8564
C 1.7161 2.3968 1.8927
F -2.8597 -2.7250 -2.7923

Structure: N#Cc1cn(CN[C@@H]2CC[C@H](C(F)(F)F)C2)nn1

10
C4H3N3
C 1.2801 -1.4069 0.7161
C 0.3960 -0.4507 0.1520
C 0.0026 -0.3162 -1.2000
H 0.3043 -0.9127 -2.0424
N -0.9900 1.2008 -0.1203
H -1.5951 1.9900 0.0097
H -0.2849 0.8380 1.8541
N 2.0017 -2.1902 1.1710
N -0.8403 0.6910 -1.3571
C -0.2743 0.5569 0.8170

Structure: N#Cc1cn[nH]c1

37
C12H13ClF3N5O3
F 0.3853 5.8571 -0.0011
N -0.9350 -1.0612 -0.7261
O 1.8026 -1.0706 -1.4228
N -2.9455 -2.3876 -0.5515
O -1.6069 -1.0423 1.4427
C 0.4300 0.1405 0.9013
H -0.3470 0.2428 2.8175
C -0.1019 2.1304 2.0562
C -1.6622 -2.8839 -2.2517
C 0.8847 4.8547 0.6909
H 2.8546 -2.2325 -0.0612
H 1.1227 -2.5546 -0.1413
H -0.1297 -0.8818 -1.3221
N 0.2697 0.7736 2.2151
Cl -1.8570 2.3905 1.6165
H -3.2681 -2.0289 0.3316
H 1.8030 2.6190 1.2357
C -0.8149 -0.6942 0.5870
F 2.2202 4.9184 0.6228
N -3.5857 -3.4018 -1.1837
C -1.7965 -2.0508 -1.1497
H -3.1005 -4.4845 -2.8951
C 1.6710 -0.7779 0.9622
C 0.6217 1.3371 -0.0625
N 0.4954 -2.8498 -3.6456
C 0.7787 2.5254 0.8734
H 2.5380 -0.1206 1.0429
H -0.2661 1.5083 -0.6691
H 1.4745 1.2036 -0.7191
C -2.8187 -3.7008 -2.2146
C 1.8769 -1.7628 -0.1772
O 0.4023 3.7106 0.1842
H 0.0412 2.7090 2.9602
F 0.5639 5.0210 1.9794
H 1.8936 -1.7050 -2.1431
H 1.6177 -1.3508 1.8897
C -0.5120 -2.8994 -3.0717

Structure: N#Cc1cn[nH]c1NC(=O)[C@@]1(CCO)C[C@@H](OC(F)(F)F)[C@@H](Cl)N1

37
C12H13ClF3N5O3
N 0.4742 -5.0128 -0.3130
N 0.6329 -1.4861 0.1822
H 1.0463 1.3152 1.1044
C 2.0603 -3.5097 0.2650
O -3.0401 2.8193 0.3410
H 2.3960 -5.7210 0.0617
O 2.6822 0.4815 0.0084
N -0.0463 -3.7603 -0.2697
C 0.8622 -2.8369 0.0671
C 1.7439 -4.8671 0.0150
H 2.1941 -0.6009 -1.6921
N 0.0722 1.1463 0.8996
H 0.5424 0.9659 -2.4930
C -3.9259 2.9654 1.3371
O -1.2680 -1.4163 -1.0432
H -0.9218 2.2718 2.3487
C 0.9084 1.1288 -1.4768
H 1.0366 2.2038 -1.3408
C -0.8145 2.1800 1.2749
C -0.3609 -0.8259 -0.4850
H 2.9766 0.9527 -1.9922
F -4.6797 4.0114 1.0711
H -0.9886 -3.5670 -0.5644
C -0.1942 0.7034 -0.4850
C 2.2568 0.4373 -1.3554
F -3.3360 3.1523 2.5240
H -1.3615 2.2695 -1.4206
C -1.5312 1.3687 -0.8326
F -4.7193 1.8966 1.4731
C 3.2758 -2.8391 0.5258
H -2.5390 0.9412 1.0386
C -2.0825 1.7845 0.5178
H 1.3972 -0.9258 0.5452
N 4.2077 -2.1685 0.6953
Cl -0.2767 3.8509 0.7412
H 3.5093 -0.0053 0.1000
H -2.1888 0.6961 -1.3733

Structure: N#Cc1cn[nH]c1NC(=O)[C@@]1(CCO)C[C@H](OC(F)(F)F)[C@H](Cl)N1